# Acidities, calculated (gas phase, 298.15 K, machine-learned potential, ±0.6 kcal/mol)

## FC(F)(F)c1cc(Cl)cc(S)n1

ion formed: atom; deprotonation enthalpy (kcal/mol)
FC(F)(F)c1cc(Cl)cc([S-])n1: S; 325.0

## Fc1cc(-c2ccccc2)cc(S)n1

Fc1cc(-c2ccccc2)cc([S-])n1: S; 332.7

## N#Cc1cc(C(F)(F)F)cc(C(N)=O)n1

N#Cc1cc(C(F)(F)F)cc(C([NH-])=O)n1: N; 346.5

## N#Cc1cc(CN)cc(-c2ccccc2)n1

N#Cc1cc(C[NH-])cc(-c2ccccc2)n1: N; 374.2